Relaxed molecules: calculated positions (nm); atoms in no particular order

Positions:
H1 0.0152 -0.1344 -0.1141
F2 -0.0407 -0.1700 0.1401
C3 -0.0524 -0.0562 -0.0804
H4 0.1014 0.0979 -0.1434
H5 -0.0492 0.1643 -0.0766
H6 -0.1469 -0.0627 -0.1332
H7 -0.1459 -0.0033 0.1097
C8 0.0602 0.0483 0.0717
C9 0.0203 0.0805 -0.0737
H10 0.0614 0.1269 0.1463
C11 -0.0559 -0.0524 0.0722
Br12 0.2325 -0.0389 0.0813

Bonds of each atom but hydrogen, with their lengths:
F2: C11 0.1366
C3: H1 0.1087, H6 0.1084, C9 0.1550, C11 0.1527
C8: C9 0.1542, H10 0.1084, C11 0.1537, Br12 0.1933
C9: C3 0.1550, H4 0.1083, H5 0.1089, C8 0.1542
C11: F2 0.1366, C3 0.1527, H7 0.1092, C8 0.1537
Br12: C8 0.1933

SMILES: F[C@@H]1CC[C@@H]1Br

Atoms in the order of the SMILES: F2, C11, C3, C9, C8, Br12

---

Positions:
C1 0.1447 0.1497 -0.0250
N2 0.1202 0.0343 0.0604
C3 0.0137 -0.3241 0.0068
C4 -0.0611 0.2100 -0.1735
H5 0.0109 -0.4097 0.0744
H6 -0.1198 -0.2241 -0.1304
C7 -0.1472 0.3570 -0.0301
H8 -0.2003 -0.2917 0.0117
H9 -0.2541 0.3192 -0.2153
H10 0.1095 -0.0267 0.2606
H11 0.1368 -0.2229 0.1535
H12 -0.2000 0.4301 0.0284
C13 -0.1213 -0.3084 -0.0618
O14 0.1032 -0.0964 -0.1230
H15 -0.0148 0.0908 0.2138
H16 -0.0449 0.1452 -0.2578
H17 0.2100 0.2185 0.0286
O18 -0.0317 0.3096 0.0241
C19 0.0891 0.0606 0.1996
H20 0.1528 0.1417 0.2344
H21 0.1954 0.1144 -0.1143
C22 0.0199 0.2199 -0.0651
C23 0.0928 -0.0843 -0.0018
C24 0.0528 -0.2009 0.0870
H25 -0.1472 -0.3978 -0.1183
C26 -0.1703 0.2998 -0.1507
H27 0.0907 -0.3436 -0.0675
H28 -0.0301 -0.1703 0.1513

Bonds of each atom but hydrogen, with their lengths:
C1: N2 0.1456, H17 0.1090, H21 0.1086, C22 0.1487
N2: C1 0.1456, C19 0.1450, C23 0.1367
C3: H5 0.1091, C13 0.1522, C24 0.1521, H27 0.1088
C4: H16 0.1076, C22 0.1357, C26 0.1432
C7: H12 0.1075, O18 0.1361, C26 0.1355
C13: C3 0.1522, H6 0.1087, H8 0.1092, H25 0.1089
O14: C23 0.1222
O18: C7 0.1361, C22 0.1366
C19: N2 0.1450, H10 0.1084, H15 0.1091, H20 0.1088
C22: C1 0.1487, C4 0.1357, O18 0.1366
C23: N2 0.1367, O14 0.1222, C24 0.1519
C24: C3 0.1521, H11 0.1094, C23 0.1519, H28 0.1093
C26: C4 0.1432, C7 0.1355, H9 0.1076

Double bond: O14=C23
Aromatic bonds: C4:C22, C4:C26, C7:O18, C7:C26, O18:C22

SMILES: CCCC(=O)N(C)Cc1ccco1

Atoms in the order of the SMILES: C13, C3, C24, C23, O14, N2, C19, C1, C22, C4, C26, C7, O18

---

Positions:
O1 -0.1081 0.2292 0.0696
H2 0.1639 0.0303 -0.1860
O3 -0.0187 0.0391 0.1530
C4 -0.0652 0.1674 0.1627
H5 0.0394 -0.0991 -0.3443
H6 -0.1063 -0.1980 -0.1724
C7 -0.0232 -0.0226 0.0313
H8 -0.1130 0.1519 0.3690
C9 -0.0241 -0.1329 -0.1422
H10 0.1341 -0.1746 0.0111
C11 0.0829 -0.1335 -0.2498
C12 -0.0536 0.2156 0.3039
C13 -0.0680 0.0041 -0.0922
H14 -0.1169 0.0881 -0.1384
H15 0.1201 -0.2347 -0.2651
O16 0.1960 -0.0554 -0.2155
H17 -0.0886 0.3179 0.3096
C18 0.0263 -0.1610 0.0034
H19 0.0498 0.2091 0.3366
H20 -0.0262 -0.2408 0.0557

Bonds of each atom but hydrogen, with their lengths:
O1: C4 0.1197
O3: C4 0.1368, C7 0.1365
C4: O1 0.1197, O3 0.1368, C12 0.1497
C7: O3 0.1365, C13 0.1341, C18 0.1496
C9: H6 0.1091, C11 0.1517, C13 0.1523, C18 0.1566
C11: H5 0.1096, C9 0.1517, H15 0.1089, O16 0.1417
C12: C4 0.1497, H8 0.1087, H17 0.1083, H19 0.1086
C13: C7 0.1341, C9 0.1523, H14 0.1076
O16: H2 0.0962, C11 0.1417
C18: C7 0.1496, C9 0.1566, H10 0.1089, H20 0.1089

Double bonds: O1=C4, C7=C13

SMILES: CC(=O)OC1=C[C@@H](CO)C1

Atoms in the order of the SMILES: C12, C4, O1, O3, C7, C13, C9, C11, O16, C18

---

Positions:
H1 -0.0057 0.1276 -0.1917
H2 0.2209 -0.2806 0.0306
H3 0.1152 -0.1083 0.1335
H4 -0.1553 -0.3159 -0.1704
C5 -0.0725 0.2764 0.1579
C6 -0.1356 0.2499 -0.0725
H7 -0.0904 0.3183 0.2559
H8 0.2656 0.0797 0.0494
C9 0.0751 -0.1837 -0.0671
N10 0.2168 -0.2020 -0.0339
H11 0.1064 0.1747 0.2182
H12 -0.2257 -0.3446 -0.0094
C13 -0.0223 -0.2799 -0.0084
C14 0.1799 0.0471 -0.0099
C15 0.0637 0.1403 0.0109
O16 0.0103 -0.3523 0.0835
H17 0.2110 0.0464 -0.1143
H18 -0.2460 0.3670 0.0696
H19 -0.2026 0.2714 -0.1545
H20 -0.1998 -0.1785 -0.0702
C21 0.0384 0.1953 0.1366
C22 -0.1604 -0.2803 -0.0674
C23 -0.1600 0.3038 0.0533
C24 0.1438 -0.0936 0.0299
C25 -0.0247 0.1686 -0.0934
H26 0.0543 -0.1464 -0.1666

Bonds of each atom but hydrogen, with their lengths:
C5: H7 0.1081, C21 0.1390, C23 0.1391
C6: H19 0.1081, C23 0.1390, C25 0.1391
C9: N10 0.1467, C13 0.1490, C24 0.1492, H26 0.1083
N10: H2 0.1018, C9 0.1467, C24 0.1454
C13: C9 0.1490, O16 0.1215, C22 0.1502
C14: H8 0.1092, C15 0.1504, H17 0.1089, C24 0.1506
C15: C14 0.1504, C21 0.1395, C25 0.1396
O16: C13 0.1215
C21: C5 0.1390, H11 0.1082, C15 0.1395
C22: H4 0.1091, H12 0.1085, C13 0.1502, H20 0.1092
C23: C5 0.1391, C6 0.1390, H18 0.1080
C24: H3 0.1085, C9 0.1492, N10 0.1454, C14 0.1506
C25: H1 0.1082, C6 0.1391, C15 0.1396

Double bond: C13=O16
Aromatic bonds: C5:C21, C5:C23, C6:C23, C6:C25, C15:C21, C15:C25

SMILES: CC(=O)[C@@H]1N[C@H]1Cc1ccccc1

Atoms in the order of the SMILES: C22, C13, O16, C9, N10, C24, C14, C15, C21, C5, C23, C6, C25

---

Positions:
H1 -0.1414 0.0446 0.1522
F2 -0.2525 -0.1027 -0.0237
C3 -0.0716 0.0047 0.0790
H4 0.1625 -0.0020 -0.1161
C5 -0.1473 -0.0201 -0.0488
S6 0.0602 0.1260 0.0624
F7 -0.0684 -0.0838 -0.1396
H8 0.2088 -0.0622 0.0449
C9 0.1889 0.0264 -0.0148
H10 -0.1850 0.0708 -0.0952
H11 0.2782 0.0884 -0.0165
H12 -0.0325 -0.0899 0.1163

Bonds of each atom but hydrogen, with their lengths:
F2: C5 0.1361
C3: H1 0.1087, C5 0.1506, S6 0.1799, H12 0.1089
C5: F2 0.1361, C3 0.1506, F7 0.1361, H10 0.1088
S6: C3 0.1799, C9 0.1801
F7: C5 0.1361
C9: H4 0.1085, S6 0.1801, H8 0.1087, H11 0.1087

SMILES: CSCC(F)F

Atoms in the order of the SMILES: C9, S6, C3, C5, F2, F7

---

Positions:
C1 -0.0430 0.0857 0.2137
H2 -0.1309 0.0232 0.2083
C3 -0.0433 0.1459 -0.0348
C4 0.0464 -0.0826 -0.0824
H5 -0.1314 -0.1311 -0.1920
C6 0.0363 -0.3497 0.0074
H7 0.2219 -0.0667 0.0397
H8 -0.2065 0.4594 -0.3097
C9 -0.0603 -0.2997 -0.0801
S10 0.1486 0.2407 0.1467
H11 0.2136 -0.3004 0.1170
H12 -0.1587 0.5092 -0.1454
H13 -0.1440 0.1040 -0.0349
H14 -0.1402 -0.3646 -0.1139
O15 -0.0493 0.2807 -0.0859
C16 0.0061 0.1533 0.1056
C17 -0.0554 -0.1682 -0.1242
H18 -0.0682 -0.5179 0.0911
C19 0.0349 0.1049 0.3311
H20 0.2156 0.2203 0.3802
C21 0.1428 -0.1321 0.0050
H22 0.0534 -0.5611 -0.0282
H23 0.0083 0.0699 -0.2274
C24 -0.1376 0.3016 -0.1857
C25 0.0310 -0.4927 0.0536
H26 -0.0348 0.4706 -0.2637
C27 -0.1348 0.4448 -0.2297
C28 0.1378 -0.2640 0.0490
H29 0.1473 0.1027 -0.1229
H30 0.1030 -0.5108 0.1332
C31 0.1419 0.1867 0.3093
H32 0.0122 0.0608 0.4270
C33 0.0464 0.0613 -0.1256
O34 -0.2083 0.2155 -0.2313

Bonds of each atom but hydrogen, with their lengths:
C1: H2 0.1080, C16 0.1366, C19 0.1422
C3: H13 0.1091, O15 0.1443, C16 0.1490, C33 0.1531
C4: C17 0.1394, C21 0.1392, C33 0.1502
C6: C9 0.1396, C25 0.1504, C28 0.1392
C9: C6 0.1396, H14 0.1083, C17 0.1388
S10: C16 0.1721, C31 0.1715
O15: C3 0.1443, C24 0.1349
C16: C1 0.1366, C3 0.1490, S10 0.1721
C17: C4 0.1394, H5 0.1084, C9 0.1388
C19: C1 0.1422, C31 0.1364, H32 0.1080
C21: C4 0.1392, H7 0.1083, C28 0.1391
C24: O15 0.1349, C27 0.1498, O34 0.1204
C25: C6 0.1504, H18 0.1090, H22 0.1090, H30 0.1088
C27: H8 0.1084, H12 0.1087, C24 0.1498, H26 0.1087
C28: C6 0.1392, H11 0.1081, C21 0.1391
C31: S10 0.1715, C19 0.1364, H20 0.1076
C33: C3 0.1531, C4 0.1502, H23 0.1090, H29 0.1091
O34: C24 0.1204

Double bond: C24=O34
Aromatic bonds: C1:C16, C1:C19, C4:C17, C4:C21, C6:C9, C6:C28, C9:C17, S10:C16, S10:C31, C19:C31, C21:C28

SMILES: CC(=O)O[C@@H](Cc1ccc(C)cc1)c1cccs1

Atoms in the order of the SMILES: C27, C24, O34, O15, C3, C33, C4, C21, C28, C6, C25, C9, C17, C16, C1, C19, C31, S10

---

Positions:
O1 -0.0023 0.1669 0.2597
O2 -0.0270 0.1195 0.0407
H3 -0.1075 0.2798 0.1273
F4 -0.1135 -0.2071 -0.0530
H5 -0.1342 -0.0332 -0.1465
C6 -0.0461 0.1927 0.1511
H7 0.1365 -0.1494 -0.0660
C8 -0.0596 -0.1113 -0.1333
C9 0.0530 0.0014 0.0603
H10 0.1155 0.0074 -0.1447
C11 0.0705 -0.0632 -0.0750
H12 0.1488 0.0300 0.1032
H13 0.0023 -0.0645 0.1306
F14 -0.0367 -0.1689 -0.2542

Bonds of each atom but hydrogen, with their lengths:
O1: C6 0.1199
O2: C6 0.1338, C9 0.1440
F4: C8 0.1361
C6: O1 0.1199, O2 0.1338, H3 0.1092
C8: F4 0.1361, H5 0.1088, C11 0.1505, F14 0.1359
C9: O2 0.1440, C11 0.1509, H12 0.1088, H13 0.1089
C11: H7 0.1089, C8 0.1505, C9 0.1509, H10 0.1089
F14: C8 0.1359

Double bond: O1=C6

SMILES: O=COCCC(F)F

Atoms in the order of the SMILES: O1, C6, O2, C9, C11, C8, F14, F4

---

Positions:
C1 0.0138 -0.2055 0.0246
H2 0.1557 0.0083 0.1223
C3 -0.0056 -0.0611 -0.0023
H4 0.2231 -0.2108 0.0732
N5 -0.0668 -0.2893 -0.0290
H6 -0.2071 0.1456 -0.1821
C7 0.0756 0.0365 0.0555
H8 -0.1711 -0.0940 -0.1333
H9 0.1204 0.2454 0.0752
C10 0.1282 -0.2455 0.1140
C11 -0.0463 0.2125 -0.0561
N12 -0.0632 0.3471 -0.0875
H13 -0.0279 0.4111 -0.0184
H14 -0.1560 0.3718 -0.1172
H15 -0.0415 -0.3841 -0.0022
H16 0.1171 -0.2018 0.2132
H17 0.1320 -0.3538 0.1240
C18 -0.1279 0.1150 -0.1148
C19 0.0559 0.1714 0.0294
C20 -0.1079 -0.0190 -0.0881

Bonds of each atom but hydrogen, with their lengths:
C1: C3 0.1482, N5 0.1280, C10 0.1506
C3: C1 0.1482, C7 0.1395, C20 0.1400
N5: C1 0.1280, H15 0.1017
C7: H2 0.1080, C3 0.1395, C19 0.1388
C10: C1 0.1506, H4 0.1090, H16 0.1090, H17 0.1088
C11: N12 0.1392, C18 0.1400, C19 0.1394
N12: C11 0.1392, H13 0.1006, H14 0.1005
C18: H6 0.1083, C11 0.1400, C20 0.1381
C19: C7 0.1388, H9 0.1083, C11 0.1394
C20: C3 0.1400, H8 0.1080, C18 0.1381

Double bond: C1=N5
Aromatic bonds: C3:C7, C3:C20, C7:C19, C11:C18, C11:C19, C18:C20

SMILES: CC(=N)c1ccc(N)cc1

Atoms in the order of the SMILES: C10, C1, N5, C3, C20, C18, C11, N12, C19, C7